Computed geometry (gas phase, Å, at the energy minimum)

28
C9H16N2O
H 2.4887 -1.6024 0.1060
H -1.2660 -0.7839 1.6135
H 0.9269 -0.0695 1.1847
N -3.0282 -0.1149 0.8292
C 2.2207 1.1411 -0.0216
H -0.3773 -1.8288 -2.0726
C 0.0389 0.5026 -0.6802
C -1.8092 -0.4690 0.7251
C -0.1185 1.9360 -0.1836
H -0.6927 1.9498 0.7440
C 1.2294 -0.0018 0.1241
H -0.6465 2.5676 -0.8961
H 1.6492 3.1511 -0.6599
C 0.5915 -2.2743 -0.2228
C 1.3375 2.4081 0.0716
H 0.3202 -2.4091 0.8351
N 1.6619 -1.2897 -0.3869
C -1.1544 -0.4522 -0.6189
H -4.3674 0.0842 2.1119
H 0.3768 0.5218 -1.7225
H -1.9183 -0.1364 -1.3316
C -0.6417 -1.8506 -1.0139
H 0.9449 -3.2367 -0.5910
H -1.4325 -2.5906 -0.8833
H 2.6859 1.0613 -1.0053
H 1.4239 2.8733 1.0520
H 3.0123 1.1234 0.7267
O -3.4560 -0.2104 2.1660
SMILES: O/N=C/[C@@H]1CCN[C@H]2CCC[C@H]12

25
C7H13NO4
O 0.0569 1.0902 -2.5873
C -1.3619 -1.6252 -0.6063
N 0.0642 0.0013 -1.6557
H -2.0245 0.2375 -1.4630
O 1.6673 0.4868 2.2769
H 0.7604 -0.1630 4.6664
C -0.0642 0.4011 4.2391
C 0.5876 -0.0012 2.0501
C 0.2317 -0.5442 0.6823
C -1.2841 -0.5451 -1.6672
H 1.2361 0.0641 -3.9481
H 0.2174 1.4483 4.1722
H -0.3718 1.3711 -0.1043
H 1.1886 1.8442 -4.0625
C 1.2237 0.9961 -3.3831
H -2.3705 -2.0250 -0.5432
H -0.6692 -2.4370 -0.8528
H 2.1245 1.0575 -2.7702
H 1.3529 0.9822 -0.3391
O -0.3927 -0.1101 2.9409
C 0.3440 0.5760 -0.3465
H -1.4771 -0.9680 -2.6518
H -0.9627 0.2788 4.8318
H 0.9805 -1.3096 0.4434
O -1.0571 -1.1069 0.6781
SMILES: COC(=O)[C@@H]1CN(OC)CCO1

18
C5H9NO2S
C 1.5066 -2.1146 0.4474
O 0.4725 -0.0025 -2.2203
H -1.4749 0.1453 -1.5255
C -0.0445 0.0890 0.9130
H 0.7114 1.8472 -0.2337
H -1.6852 0.4856 2.3941
N -1.2327 0.6680 1.5132
H 2.0449 -1.5428 -0.3057
O -2.0450 2.6840 0.5961
C -1.3189 1.7299 0.6441
H 0.4024 -0.9000 -1.8827
H -0.7566 1.6096 -2.1941
H 1.9611 -1.9646 1.4240
H 0.8535 0.1777 1.5262
S -0.2394 -1.6590 0.4859
C -0.1509 1.1849 -0.1937
C -0.5552 0.7331 -1.5818
H 1.5510 -3.1707 0.1936
SMILES: CS[C@@H]1NC(=O)[C@@H]1CO

17
C5H9N3
H 1.0134 0.1264 -1.7679
H -1.4410 1.5850 1.4913
N -1.3757 -1.0522 -0.0083
H -0.9305 -0.9055 -2.7771
H -0.4321 1.1753 2.9570
C 0.5539 -0.6773 -1.2011
N -1.4947 -1.8115 -0.9858
C 0.7470 1.6884 1.1376
N -0.3283 -0.1446 -0.1657
C -0.4884 1.2685 1.8842
C -0.4503 -1.4924 -1.9925
H 1.6472 1.8825 1.6990
H 0.6083 2.2892 0.2524
H 0.8376 -0.4869 1.5905
H 1.3358 -1.3047 -0.7574
C 0.2624 0.2705 1.0662
H -0.0646 -2.4106 -2.4224
SMILES: C1CN(C2CC2)N=N1

22
C5H13NO3
C 0.0451 0.1434 0.7262
H 0.0656 0.8224 2.6285
H 2.0133 2.2329 -2.0847
N 0.6392 0.9048 1.7993
H 0.6700 1.8836 1.5440
H 0.5169 1.7179 -2.8951
O -0.1956 -2.1972 0.0210
O -1.3561 0.3575 0.5873
C 0.9230 2.3087 -2.0697
O 0.4050 1.8705 -0.8334
H 1.8142 0.3961 -0.4772
H -0.2524 -1.5551 1.9882
H 1.3159 -1.5009 1.1678
H -1.7172 -3.3551 -0.6170
C 0.7311 0.5169 -0.5747
H -1.4555 1.2095 0.1500
H -1.6390 -3.1648 1.1455
H 0.3608 -0.1287 -1.3742
C 0.2476 -1.3334 1.0386
C -1.5269 -2.6496 0.1868
H 0.6337 3.3481 -2.1930
H -2.2387 -1.8275 0.1358
SMILES: COCC(N)(O)COC

34
C12H13N5O3S
O 0.1101 2.0733 0.8858
C -1.7154 -1.6113 0.0617
H 1.3728 -0.3252 1.1243
H 2.9310 2.4803 -0.8211
C -0.7964 0.4350 -0.5848
C 1.9916 0.5385 0.8890
N 1.0128 5.4110 -2.4687
C -1.0452 1.2633 0.6806
O -2.8124 -1.1086 0.1031
H 2.8450 0.1908 0.3060
C -1.4715 -3.0522 0.3780
C -1.1811 -5.6172 0.9643
H 0.9219 -5.1959 0.7316
H -1.6200 0.5042 -1.2892
C 0.5166 0.9718 -1.1272
H -1.2080 0.6070 1.5363
H 1.1011 0.1890 -1.6046
H 2.3546 0.9788 1.8166
C -2.5709 -3.8667 0.6423
O -0.6003 -0.9585 -0.2642
H -1.0462 -6.6635 1.2034
H 0.3081 1.7501 -1.8613
C 1.2010 1.5728 0.1023
H -3.5703 -3.4572 0.6128
S -0.1107 4.5750 -0.4608
N -0.0386 5.6166 -1.7733
N -0.2193 -3.5103 0.4051
C 2.0833 2.7790 -0.2061
N 1.8373 4.4302 -2.0121
H 2.4717 3.1625 0.7390
N -2.4323 -5.1595 0.9365
H -1.9051 1.9222 0.5745
C -0.0844 -4.8005 0.7016
C 1.3693 3.8752 -0.9212
SMILES: C[C@@]1(Cc2nnns2)C[C@@H](OC(=O)c2cnccn2)CO1